Enthalpies of isomers, calculated (isolated molecules, 298.15 K, from a machine-learned potential, ±0.3 kcal/mol)

**C15H16N4O3**

isomer	relative enthalpy (kcal/mol)
NCCOC(=O)[C@H]1C[C@H]1C(=O)Nc1cnc2ccccc2n1	3.1
NCCOC(=O)[C@H]1C[C@@H]1C(=O)Nc1cnc2ccccc2n1	0.0

**C18H22ClN3OS**

isomer	relative enthalpy (kcal/mol)
Cc1ccc(/N=N/[C@]2(Cl)CCC[C@H](/C=C\CCc3cncs3)C2)o1	3.0
Cc1ccc(/N=N/[C@]2(Cl)CCC[C@@H](/C=C\CCc3cncs3)C2)o1	2.8
Cc1ccc(/N=N/[C@]2(Cl)CCC[C@@H](/C=C/CCc3cncs3)C2)o1	0.9
Cc1ccc(/N=N/[C@]2(Cl)CCC[C@H](/C=C/CCc3cncs3)C2)o1	0.0

**C10H9BrO**

isomer	relative enthalpy (kcal/mol)
O=C[C@H](Br)/C=C\c1ccccc1	1.1
O=C[C@H](Br)/C=C/c1ccccc1	0.0

**C8H12O3S**

isomer	relative enthalpy (kcal/mol)
C[S@](=O)C(=O)/C=C/[C@@H](O)C1CC1	0.7
C[S@](=O)C(=O)/C=C/[C@H](O)C1CC1	0.6
C[S@](=O)C(=O)/C=C\[C@@H](O)C1CC1	0.5
C[S@](=O)C(=O)/C=C\[C@H](O)C1CC1	0.0

**C12H15N**

isomer	relative enthalpy (kcal/mol)
C/C(=C/c1ccncc1)C1CCC1	0.7
C/C(=C\c1ccncc1)C1CCC1	0.0

**C12H19N3O2S**

isomer	relative enthalpy (kcal/mol)
C#C[C@H]1[C@H](NNC=C)S[C@@](CN)(OC)[C@@H]1C(C)=O	1.1
C#C[C@H]1[C@@H](NNC=C)S[C@](CN)(OC)[C@H]1C(C)=O	0.4
C#C[C@H]1[C@H](C(C)=O)[C@@](CN)(OC)S[C@H]1NNC=C	0.0
C#C[C@H]1[C@H](NNC=C)S[C@](CN)(OC)[C@@H]1C(C)=O	0.0